**Conformers, computed (isolated molecules, atoms numbered as in the SMILES, hydrogens last, ±0.1 kcal/mol)**

**COC(=O)CNC(=O)c1cccc(SC)c1**

| conformer | shape | ΔE (kcal/mol) |
| --- | --- | --- |
| 1 | C1-O2-C3-O4 0°; O2-C3-C5-N6 176°; C3-C5-N6-C7 170°; C5-N6-C7-O8 3°; N6-C7-C9-C10 -18° | 0.00 |
| 2 | C1-O2-C3-O4 0°; O2-C3-C5-N6 179°; C3-C5-N6-C7 176°; C5-N6-C7-O8 2°; N6-C7-C9-C10 -15° | 0.01 |
| 3 | C1-O2-C3-O4 0°; O2-C3-C5-N6 -176°; C3-C5-N6-C7 -180°; C5-N6-C7-O8 -2°; N6-C7-C9-C10 -162° | 0.57 |
| 4 | C1-O2-C3-O4 0°; O2-C3-C5-N6 178°; C3-C5-N6-C7 174°; C5-N6-C7-O8 3°; N6-C7-C9-C10 -19° | 0.74 |
| 5 | C1-O2-C3-O4 0°; O2-C3-C5-N6 -178°; C3-C5-N6-C7 -176°; C5-N6-C7-O8 -1°; N6-C7-C9-C10 -165° | 1.64 |

**COC(=O)c1cccc(C(=O)NCC(C)C)c1**

| conformer | shape | ΔE (kcal/mol) |
| --- | --- | --- |
| 1 | C1-O2-C3-O4 0°; O2-C3-C5-C6 2°; C8-C9-C10-O11 -20°; C9-C10-N12-C13 178°; C10-N12-C13-C14 -82° | 0.00 |
| 2 | C1-O2-C3-O4 0°; O2-C3-C5-C6 -1°; C8-C9-C10-O11 17°; C9-C10-N12-C13 180°; C10-N12-C13-C14 102° | 0.28 |
| 3 | C1-O2-C3-O4 0°; O2-C3-C5-C6 -180°; C8-C9-C10-O11 22°; C9-C10-N12-C13 -179°; C10-N12-C13-C14 84° | 0.34 |
| 4 | C1-O2-C3-O4 0°; O2-C3-C5-C6 -1°; C8-C9-C10-O11 -20°; C9-C10-N12-C13 -180°; C10-N12-C13-C14 100° | 0.37 |
| 5 | C1-O2-C3-O4 0°; O2-C3-C5-C6 -179°; C8-C9-C10-O11 -154°; C9-C10-N12-C13 176°; C10-N12-C13-C14 -78° | 0.73 |

**COC(=O)c1cccc(C(=O)NCC2CC2)c1**

| conformer | shape | ΔE (kcal/mol) |
| --- | --- | --- |
| 1 | C1-O2-C3-O4 0°; O2-C3-C5-C6 -1°; C8-C9-C10-O11 18°; C9-C10-N12-C13 174°; C10-N12-C13-C14 -80° | 0.00 |
| 2 | C1-O2-C3-O4 0°; O2-C3-C5-C6 0°; C8-C9-C10-O11 -15°; C9-C10-N12-C13 -179°; C10-N12-C13-C14 -142° | 0.12 |
| 3 | C1-O2-C3-O4 0°; O2-C3-C5-C6 179°; C8-C9-C10-O11 -21°; C9-C10-N12-C13 -176°; C10-N12-C13-C14 92° | 0.26 |
| 4 | C1-O2-C3-O4 1°; O2-C3-C5-C6 179°; C8-C9-C10-O11 -21°; C9-C10-N12-C13 -176°; C10-N12-C13-C14 -171° | 0.27 |
| 5 | C1-O2-C3-O4 0°; O2-C3-C5-C6 180°; C8-C9-C10-O11 22°; C9-C10-N12-C13 174°; C10-N12-C13-C14 -79° | 0.29 |

**COC(=O)c1cccc(C(=O)NCCN)c1**

| conformer | shape | ΔE (kcal/mol) |
| --- | --- | --- |
| 1 | C1-O2-C3-O4 0°; O2-C3-C5-C6 -2°; C8-C9-C10-O11 -17°; C9-C10-N12-C13 -179°; C10-N12-C13-C14 140° | 0.00 |
| 2 | C1-O2-C3-O4 0°; O2-C3-C5-C6 178°; C8-C9-C10-O11 -20°; C9-C10-N12-C13 -176°; C10-N12-C13-C14 135° | 0.19 |
| 3 | C1-O2-C3-O4 0°; O2-C3-C5-C6 0°; C8-C9-C10-O11 -156°; C9-C10-N12-C13 175°; C10-N12-C13-C14 -127° | 1.13 |
| 4 | C1-O2-C3-O4 -1°; O2-C3-C5-C6 -1°; C8-C9-C10-O11 -20°; C9-C10-N12-C13 178°; C10-N12-C13-C14 97° | 1.21 |
| 5 | C1-O2-C3-O4 1°; O2-C3-C5-C6 -178°; C8-C9-C10-O11 -21°; C9-C10-N12-C13 -178°; C10-N12-C13-C14 -100° | 1.56 |

**COC(=O)c1cccc(C(=O)NCS)c1**

| conformer | shape | ΔE (kcal/mol) |
| --- | --- | --- |
| 1 | C1-O2-C3-O4 0°; O2-C3-C5-C6 -1°; C8-C9-C10-O11 17°; C9-C10-N12-C13 174°; C10-N12-C13-S14 -75° | 0.00 |
| 2 | C1-O2-C3-O4 0°; O2-C3-C5-C6 179°; C8-C9-C10-O11 19°; C9-C10-N12-C13 174°; C10-N12-C13-S14 -75° | 0.28 |
| 3 | C1-O2-C3-O4 1°; O2-C3-C5-C6 179°; C8-C9-C10-O11 -22°; C9-C10-N12-C13 174°; C10-N12-C13-S14 -77° | 0.81 |
| 4 | C1-O2-C3-O4 0°; O2-C3-C5-C6 0°; C8-C9-C10-O11 -156°; C9-C10-N12-C13 174°; C10-N12-C13-S14 -75° | 1.17 |

**COC(=O)c1cccc(C(=O)NCSC)c1**

| conformer | shape | ΔE (kcal/mol) |
| --- | --- | --- |
| 1 | C1-O2-C3-O4 0°; O2-C3-C5-C6 -1°; C8-C9-C10-O11 18°; C9-C10-N12-C13 175°; C10-N12-C13-S14 -102° | 0.00 |
| 2 | C1-O2-C3-O4 0°; O2-C3-C5-C6 -1°; C8-C9-C10-O11 17°; C9-C10-N12-C13 -173°; C10-N12-C13-S14 106° | 0.17 |
| 3 | C1-O2-C3-O4 0°; O2-C3-C5-C6 0°; C8-C9-C10-O11 19°; C9-C10-N12-C13 -173°; C10-N12-C13-S14 105° | 0.17 |
| 4 | C1-O2-C3-O4 0°; O2-C3-C5-C6 -179°; C8-C9-C10-O11 24°; C9-C10-N12-C13 -173°; C10-N12-C13-S14 105° | 0.38 |
| 5 | C1-O2-C3-O4 0°; O2-C3-C5-C6 -2°; C8-C9-C10-O11 155°; C9-C10-N12-C13 -174°; C10-N12-C13-S14 102° | 1.09 |